**Conformers (calculated, gas phase, atoms numbered as in the SMILES, hydrogens last, from a machine-learned potential, ±0.1 kcal/mol)**

**C=CCO[C@H](C=C)OC(C)=O**

conformer: shape | ΔE (kcal/mol)
1: C1-C2-C3-O4 -116°; C2-C3-O4-C5 75°; C3-O4-C5-C6 -161°; O4-C5-C6-C7 -128°; O4-C5-O8-C9 -107° | 0.00
2: C1-C2-C3-O4 -3°; C2-C3-O4-C5 -101°; C3-O4-C5-C6 -163°; O4-C5-C6-C7 9°; O4-C5-O8-C9 -95° | 0.00
3: C1-C2-C3-O4 134°; C2-C3-O4-C5 -90°; C3-O4-C5-C6 -169°; O4-C5-C6-C7 -130°; O4-C5-O8-C9 -104° | 0.12
4: C1-C2-C3-O4 2°; C2-C3-O4-C5 173°; C3-O4-C5-C6 -166°; O4-C5-C6-C7 11°; O4-C5-O8-C9 -102° | 0.32
5: C1-C2-C3-O4 128°; C2-C3-O4-C5 171°; C3-O4-C5-C6 -170°; O4-C5-C6-C7 127°; O4-C5-O8-C9 -106° | 0.39

**COC[C@H](CO)c1ccc(F)cc1**

1: C1-O2-C3-C4 -180°; O2-C3-C4-C5 -57°; C3-C4-C5-O6 72°; C4-C5-O6-H22 -48°; C3-C4-C7-C8 67°; hydrogen bond O6-H···O2 1.96 Å | 0.00
2: C1-O2-C3-C4 -177°; O2-C3-C4-C5 -46°; C3-C4-C5-O6 -44°; C4-C5-O6-H22 75°; C3-C4-C7-C8 -100° | 0.79
3: C1-O2-C3-C4 176°; O2-C3-C4-C5 43°; C3-C4-C5-O6 48°; C4-C5-O6-H22 -75°; C3-C4-C7-C8 -126° | 0.84
4: C1-O2-C3-C4 177°; O2-C3-C4-C5 55°; C3-C4-C5-O6 170°; C4-C5-O6-H22 61°; C3-C4-C7-C8 59° | 1.25
5: C1-O2-C3-C4 -76°; O2-C3-C4-C5 -58°; C3-C4-C5-O6 175°; C4-C5-O6-H22 59°; C3-C4-C7-C8 -119° | 2.18

**Cc1ccc(C[C@H](F)CN)cc1**

1: C4-C5-C6-C7 -105°; C5-C6-C7-F8 -174°; C6-C7-C9-N10 -178°; C7-C9-N10-H23 -64° | 0.00
2: C4-C5-C6-C7 76°; C5-C6-C7-F8 -173°; C6-C7-C9-N10 60°; C7-C9-N10-H23 -67° | 0.30
3: C4-C5-C6-C7 -96°; C5-C6-C7-F8 -65°; C6-C7-C9-N10 178°; C7-C9-N10-H23 -56° | 0.52
4: C4-C5-C6-C7 -94°; C5-C6-C7-F8 -64°; C6-C7-C9-N10 -178°; C7-C9-N10-H23 -179° | 0.61
5: C4-C5-C6-C7 -65°; C5-C6-C7-F8 73°; C6-C7-C9-N10 -58°; C7-C9-N10-H23 -159° | 0.77

**CCOC[C@H]1CCC[C@H]1C(=O)O**

1: C1-C2-O3-C4 178°; C2-O3-C4-C5 166°; O3-C4-C5-C6 174°; C8-C9-C10-O11 46°; C9-C10-O12-H28 -180° | 0.00
2: C1-C2-O3-C4 -178°; C2-O3-C4-C5 -177°; O3-C4-C5-C6 -169°; C8-C9-C10-O11 11°; C9-C10-O12-H28 -9°; hydrogen bond O12-H···O3 1.86 Å | 0.11
3: C1-C2-O3-C4 -180°; C2-O3-C4-C5 -177°; O3-C4-C5-C6 65°; C8-C9-C10-O11 28°; C9-C10-O12-H28 -178° | 1.26
4: C1-C2-O3-C4 82°; C2-O3-C4-C5 -174°; O3-C4-C5-C6 -168°; C8-C9-C10-O11 10°; C9-C10-O12-H28 -8°; hydrogen bond O12-H···O3 1.86 Å | 1.44
5: C1-C2-O3-C4 69°; C2-O3-C4-C5 157°; O3-C4-C5-C6 172°; C8-C9-C10-O11 25°; C9-C10-O12-H28 -176° | 1.63